Calculated positions (Å), molecules relaxed and distorted. Atoms in the order of the SMILES, hydrogens last

## C=C(/C=C\B(O)O)CC(C)=O

0.46 eV higher:
22
positions
C 0.82 1.61 -1.08
C 0.51 0.32 -0.91
C -0.80 -0.23 -1.29
C -1.99 0.28 -0.94
B -2.23 1.50 0.03
O -3.18 2.45 -0.28
O -1.59 1.67 1.20
C 1.48 -0.65 -0.29
C 1.10 -1.05 1.12
C 1.82 -2.24 1.69
O 0.34 -0.50 1.71
H 1.78 2.00 -0.78
H 0.12 2.29 -1.54
H -0.76 -1.13 -1.91
H -2.86 -0.22 -1.35
H -3.59 2.28 -1.12
H -0.93 0.98 1.38
H 1.56 -1.56 -0.89
H 2.48 -0.22 -0.24
H 1.60 -2.34 2.75
H 2.90 -2.15 1.54
H 1.50 -3.14 1.16

Relaxed:
22
positions
C 0.82 1.61 -1.08
C 0.51 0.32 -0.91
C -0.80 -0.23 -1.29
C -1.99 0.28 -0.94
B -2.23 1.50 0.03
O -3.18 2.45 -0.28
O -1.59 1.67 1.20
C 1.48 -0.65 -0.29
C 1.10 -1.05 1.12
C 1.82 -2.24 1.69
O 0.27 -0.45 1.76
H 1.78 2.00 -0.78
H 0.12 2.29 -1.54
H -0.76 -1.13 -1.91
H -2.86 -0.22 -1.35
H -3.59 2.28 -1.12
H -0.93 0.98 1.38
H 1.56 -1.56 -0.89
H 2.48 -0.22 -0.24
H 1.60 -2.34 2.75
H 2.90 -2.15 1.54
H 1.50 -3.14 1.16

## CC(=O)C[C@H]1N[C@H]1C=O

Relaxed:
18
positions
C 1.57 1.23 -1.85
C 0.45 0.46 -1.21
O -0.68 0.48 -1.65
C 0.81 -0.33 0.04
C -0.23 -1.33 0.43
N -0.54 -1.59 1.83
C -1.54 -0.91 1.01
C -1.76 0.54 1.20
O -1.02 1.24 1.86
H 1.18 1.91 -2.60
H 2.14 1.78 -1.10
H 2.26 0.53 -2.33
H 0.96 0.41 0.83
H 1.78 -0.82 -0.11
H -0.26 -2.22 -0.18
H -0.09 -0.87 2.40
H -2.41 -1.49 0.75
H -2.64 0.96 0.69

2.98 eV higher:
18
positions
C 1.61 1.26 -1.82
C 0.59 0.48 -1.28
O -0.66 0.60 -1.55
C 0.75 -0.35 0.04
C -0.20 -1.22 0.44
N -0.60 -1.45 1.81
C -1.52 -0.98 0.98
C -1.79 0.47 1.24
O -1.06 1.11 1.87
H 1.22 1.90 -2.60
H 1.99 1.90 -1.18
H 2.23 0.47 -2.32
H 0.96 0.43 0.82
H 1.76 -0.88 -0.12
H -0.25 -2.13 -0.28
H -0.11 -0.87 2.44
H -2.30 -1.49 0.80
H -2.73 0.95 0.74

## CC(C)[C@H]1N[C@H]1C(F)(F)F

Relaxed:
20
positions
C 1.48 -0.93 0.83
C 0.03 -0.78 0.38
C -0.62 -2.15 0.17
C -0.02 -0.01 -0.91
N -1.27 0.60 -1.41
C -0.14 1.46 -1.02
C -0.25 2.36 0.17
F -0.59 3.60 -0.21
F 0.91 2.46 0.83
F -1.18 1.96 1.06
H 1.54 -1.51 1.75
H 2.06 -1.45 0.07
H 1.94 0.04 1.00
H -0.53 -0.25 1.15
H -0.60 -2.73 1.10
H -0.07 -2.72 -0.59
H -1.65 -2.06 -0.16
H 0.54 -0.47 -1.71
H -1.95 0.61 -0.66
H 0.35 1.97 -1.84

4.92 eV higher:
20
positions
C 1.42 -0.91 0.97
C -0.07 -0.83 0.38
C -0.53 -2.18 0.17
C 0.07 -0.12 -0.90
N -1.25 0.47 -1.53
C -0.21 1.38 -1.18
C -0.27 2.34 0.20
F -0.58 3.60 -0.12
F 1.02 2.51 0.89
F -1.16 1.99 1.09
H 1.43 -1.43 1.68
H 2.05 -1.54 0.12
H 1.96 0.04 1.00
H -0.45 -0.17 1.21
H -0.61 -2.68 0.95
H -0.14 -2.66 -0.58
H -1.59 -2.06 -0.24
H 0.50 -0.45 -1.80
H -1.89 0.74 -0.54
H 0.36 2.05 -1.80